Electron affinities of radicals (computed, gas phase, 298.15 K, ±0.02 eV)

radical: anion; electron affinity (eV)
CN(C)N1CCOC([NH])C1: CN(C)N1CCOC([NH-])C1; 1.373
CN(C)N1CCOC([O])C1: CN(C)N1CCOC([O-])C1; 2.458